Relaxed molecules, computed positions (bohr). Atoms in the order of the SMILES, hydrogens last

atom x y z
C1 -4.853 -2.540 -1.390
C2 -5.016 -0.495 0.071
C3 -3.943 -0.368 2.672
S4 -1.430 1.964 2.942
C5 0.774 0.671 0.897
C6 3.067 1.644 0.463
C7 4.760 0.348 -1.351
N8 7.026 1.519 -1.722
O9 4.217 -1.623 -2.410
H10 -3.940 -4.245 -0.729
H11 -5.625 -2.557 -3.278
H12 -5.909 1.207 -0.630
H13 -5.346 0.268 4.040
H14 -3.228 -2.198 3.283
H15 0.232 -1.030 -0.108
H16 3.709 3.348 1.396
H17 7.339 3.270 -1.078
H18 8.164 0.822 -3.069

Bonds of each atom but hydrogen, with their lengths:
C1: C2 2.519, H10 2.044, H11 2.040
C2: C1 2.519, C3 2.816, H12 2.046
C3: C2 2.816, S4 3.439, H13 2.060, H14 2.058
S4: C3 3.439, C5 3.273
C5: S4 3.273, C6 2.528, H15 2.049
C6: C5 2.528, C7 2.799, H16 2.046
C7: C6 2.799, N8 2.578, O9 2.302
N8: C7 2.578, H17 1.892, H18 1.896
O9: C7 2.302

Double bonds: C1=C2, C5=C6, C7=O9

C5=C6 E: S4 and C7 on opposite sides

SMILES: C=CCS/C=C/C(N)=O


atom x y z
C1 2.915 4.657 3.766
C2 1.237 3.924 2.414
C3 -0.791 2.966 0.799
C4 -1.149 0.144 1.131
S5 -3.830 -1.055 2.010
C6 1.090 -1.462 0.496
S7 1.446 -1.667 -2.911
C8 -1.158 -3.725 -3.647
H9 4.382 5.334 4.954
H10 -2.556 3.929 1.216
H11 -0.308 3.322 -1.179
H12 0.899 -3.351 1.282
H13 2.827 -0.589 1.176
H14 -1.116 -4.004 -5.683
H15 -0.931 -5.539 -2.706
H16 -2.957 -2.885 -3.117

Bonds of each atom but hydrogen, with their lengths:
C1: C2 2.276, H9 2.005
C2: C1 2.276, C3 2.764
C3: C2 2.764, C4 2.864, H10 2.053, H11 2.067
C4: C3 2.864, S5 3.066, C6 2.828
S5: C4 3.066
C6: C4 2.828, S7 3.432, H12 2.055, H13 2.060
S7: C6 3.432, C8 3.400
C8: S7 3.400, H14 2.055, H15 2.056, H16 2.055

Double bond: C4=S5
Triple bond: C1#C2

SMILES: C#CCC(=S)CSC